Reaction enthalpies from bond strengths (calculated, isolated molecules, 298.15 K, bond dissociation enthalpies in kJ/mol, ±2 kJ/mol)

O=C(O)C(CCO)Cc1ccccc1 + ClCl → O=C(O)C(Cl)CCO + ClCc1ccccc1: ΔH -71 kJ/mol
  broken: C-C in O=C(O)C(CCO)Cc1ccccc1 297, Cl-Cl in ClCl 242
  formed: C-Cl in O=C(O)C(Cl)CCO 310, C-Cl in ClCc1ccccc1 300

O=C(O)C(CCl)Cc1cccs1 + C → CC(Cc1cccs1)C(=O)O + CCl: ΔH 17 kJ/mol
  broken: C-C in O=C(O)C(CCl)Cc1cccs1 346, C-H in C 438
  formed: C-C in CC(Cc1cccs1)C(=O)O 352, C-H in CCl 415

O=C(O)C(CF)C(=O)O + CCl → CF + O=C(O)C(CCl)C(=O)O: ΔH 7 kJ/mol
  broken: F-C in O=C(O)C(CF)C(=O)O 469, C-Cl in CCl 350
  formed: F-C in CF 461, C-Cl in O=C(O)C(CCl)C(=O)O 351

O=C(O)C(CO)CC1CC1 + ClCl → O=C(O)C(Cl)CC1CC1 + OCCl: ΔH -81 kJ/mol
  broken: C-C in O=C(O)C(CO)CC1CC1 339, Cl-Cl in ClCl 242
  formed: C-Cl in O=C(O)C(Cl)CC1CC1 314, C-Cl in OCCl 348

O=C(O)C(COc1ccccc1)C(F)F + [H][H] → O=C(O)CCOc1ccccc1 + FCF: ΔH -23 kJ/mol
  broken: C-C in O=C(O)C(COc1ccccc1)C(F)F 368, H-H in [H][H] 435
  formed: C-H in O=C(O)CCOc1ccccc1 401, C-H in FCF 425

O=C(O)C(C[N+](=O)[O-])c1ccco1 + Cl → O=C(O)C(C[N+](=O)[O-])c1cc(Cl)co1 + [H][H]: ΔH 79 kJ/mol
  broken: C-H in O=C(O)C(C[N+](=O)[O-])c1ccco1 503, Cl-H in Cl 431
  formed: C-Cl in O=C(O)C(C[N+](=O)[O-])c1cc(Cl)co1 420, H-H in [H][H] 435